Computed acidities (isolated molecules, 298.15 K, machine-learned potential, ±0.5 kcal/mol):

OCCC(F)Cl

| ion formed | atom | deprotonation enthalpy (kcal/mol) |
| --- | --- | --- |
| [O-]CCC(F)Cl | O | 365.5 |

CCC1CCCC(C2CC2)N1

| ion formed | atom | deprotonation enthalpy (kcal/mol) |
| --- | --- | --- |
| CCC1CCCC(C2CC2)[N-]1 | N | 385.8 |

C#Cc1cnon1

| ion formed | atom | deprotonation enthalpy (kcal/mol) |
| --- | --- | --- |
| [C-]#Cc1cnon1 | C | 357.6 |

C=CC(C=O)c1ccc(F)cc1

| ion formed | atom | deprotonation enthalpy (kcal/mol) |
| --- | --- | --- |
| C=C[C-](C=O)c1ccc(F)cc1 | C | 337.6 |

C=Cc1cc2cccc([N+](=O)[O-])c2[nH]1

| ion formed | atom | deprotonation enthalpy (kcal/mol) |
| --- | --- | --- |
| C=Cc1cc2cccc([N+](=O)[O-])c2[n-]1 | N | 341.8 |

CC(=O)c1cscc1Cl

| ion formed | atom | deprotonation enthalpy (kcal/mol) |
| --- | --- | --- |
| [CH2-]C(=O)c1cscc1Cl | C | 359.2 |